Conformers (calculated, isolated molecules, atoms numbered as in the SMILES, hydrogens last, ±0.1 kcal/mol)

CN[C@@]1(O)CC[C@H]2CCCC[C@@H]2[C@@H]1C#N

conformer: shape | energy above the lowest (kcal/mol)
1: C1-N2-C3-O4 60°; N2-C3-O4-H20 -73° | 0.00
2: C1-N2-C3-O4 44°; N2-C3-O4-H20 -166° | 1.00
3: C1-N2-C3-O4 -63°; N2-C3-O4-H20 -53° | 1.28
4: C1-N2-C3-O4 -172°; N2-C3-O4-H20 37° | 2.19

CN[C@@]1(O)CC[C@H]2CCCC[C@@H]2[C@H]1C#N

1: C1-N2-C3-O4 -72°; N2-C3-O4-H20 -45°; N2 on C3 axial; O4 on C3 equatorial; C8 on C7 equatorial; C11 on C12 equatorial; C14 on C13 equatorial; C6 on C7 equatorial; C13 on C12 equatorial | 0.00
2: C1-N2-C3-O4 59°; N2-C3-O4-H20 -69°; N2 on C3 axial; O4 on C3 equatorial; C8 on C7 equatorial; C11 on C12 equatorial; C14 on C13 equatorial; C6 on C7 equatorial; C13 on C12 equatorial | 0.50
3: C1-N2-C3-O4 49°; N2-C3-O4-H20 62°; N2 on C3 axial; O4 on C3 equatorial; C8 on C7 equatorial; C11 on C12 equatorial; C14 on C13 equatorial; C6 on C7 equatorial; C13 on C12 equatorial | 1.91
4: C1-N2-C3-O4 65°; N2-C3-O4-H20 46° | 4.89

CN[C@@]1(O)CCCN[C@H](C(C)C)C1

1: C1-N2-C3-O4 -63°; N2-C3-O4-H18 72°; N8-C9-C10-C11 -61° | 0.00
2: C1-N2-C3-O4 -57°; N2-C3-O4-H18 -76°; N8-C9-C10-C11 -68° | 0.79
3: C1-N2-C3-O4 -63°; N2-C3-O4-H18 176°; N8-C9-C10-C11 64° | 1.13
4: C1-N2-C3-O4 -61°; N2-C3-O4-H18 173°; N8-C9-C10-C11 58° | 1.15
5: C1-N2-C3-O4 65°; N2-C3-O4-H18 47°; N8-C9-C10-C11 -67° | 1.24

CN[C@@]1(OC(=O)[C@@H]2CC[C@@H](Sc3cncs3)[C@@H]2C(=O)OC)CS1

1: C1-N2-C3-O4 -54°; N2-C3-O4-C5 -68°; C3-O4-C5-O6 2°; O4-C5-C7-C8 -93°; C9-C10-S11-C12 -67° | 0.00
2: C1-N2-C3-O4 -53°; N2-C3-O4-C5 -66°; C3-O4-C5-O6 0°; O4-C5-C7-C8 -35°; C9-C10-S11-C12 171° | 1.31
3: C1-N2-C3-O4 -54°; N2-C3-O4-C5 -67°; C3-O4-C5-O6 1°; O4-C5-C7-C8 163°; C9-C10-S11-C12 -178° | 1.37
4: C1-N2-C3-O4 68°; N2-C3-O4-C5 81°; C3-O4-C5-O6 4°; O4-C5-C7-C8 -84°; C9-C10-S11-C12 51° | 1.55
5: C1-N2-C3-O4 -60°; N2-C3-O4-C5 -70°; C3-O4-C5-O6 3°; O4-C5-C7-C8 29°; C9-C10-S11-C12 -69° | 2.41